## Conformers of CCCOC(=O)/C=C/c1cccs1 (calculated, isolated molecules, atoms numbered as in the SMILES, hydrogens last, machine-learned potential, ±0.1 kcal/mol)

conformer: shape, ΔE (kcal/mol)
1: C1-C2-C3-O4 -63°; C2-C3-O4-C5 179°; C3-O4-C5-O6 0°; O4-C5-C7-C8 -180°; C7-C8-C9-C10 180°, 0.00
2: C1-C2-C3-O4 177°; C2-C3-O4-C5 83°; C3-O4-C5-O6 1°; O4-C5-C7-C8 -180°; C7-C8-C9-C10 -179°, 0.07
3: C1-C2-C3-O4 180°; C2-C3-O4-C5 -180°; C3-O4-C5-O6 0°; O4-C5-C7-C8 180°; C7-C8-C9-C10 -180°, 0.12
4: C1-C2-C3-O4 -58°; C2-C3-O4-C5 -84°; C3-O4-C5-O6 -1°; O4-C5-C7-C8 179°; C7-C8-C9-C10 179°, 0.13
5: C1-C2-C3-O4 -66°; C2-C3-O4-C5 105°; C3-O4-C5-O6 1°; O4-C5-C7-C8 -179°; C7-C8-C9-C10 -179°, 0.44